Conformers of CCO[C@H](CO)c1nnn[nH]1, computed (gas phase, atoms numbered as in the SMILES, hydrogens last, ±0.4 kJ/mol)

{"conformer": "1", "shape": "C1-C2-O3-C4 61°; C2-O3-C4-C5 179°; O3-C4-C5-O6 -59°; C4-C5-O6-H20 60°; O3-C4-C7-N8 -99°; hydrogen bond N11-H···O6 2.22 Å", "delta_e_kj_per_mol": 0.0}
{"conformer": "2", "shape": "C1-C2-O3-C4 -179°; C2-O3-C4-C5 -83°; O3-C4-C5-O6 174°; C4-C5-O6-H20 60°; O3-C4-C7-N8 163°; hydrogen bond O6-H···N8 2.11 Å", "delta_e_kj_per_mol": 3.7}
{"conformer": "3", "shape": "C1-C2-O3-C4 -75°; C2-O3-C4-C5 -144°; O3-C4-C5-O6 -56°; C4-C5-O6-H20 60°; O3-C4-C7-N8 -105°; hydrogen bond N11-H···O6 2.24 Å", "delta_e_kj_per_mol": 5.7}
{"conformer": "4", "shape": "C1-C2-O3-C4 -177°; C2-O3-C4-C5 -158°; O3-C4-C5-O6 61°; C4-C5-O6-H20 -56°; O3-C4-C7-N8 -157°", "delta_e_kj_per_mol": 7.2}
{"conformer": "5", "shape": "C1-C2-O3-C4 69°; C2-O3-C4-C5 -107°; O3-C4-C5-O6 174°; C4-C5-O6-H20 58°; O3-C4-C7-N8 166°; hydrogen bond O6-H···N8 2.11 Å", "delta_e_kj_per_mol": 9.3}